**Proton affinity by substituent (calculated, gas phase, 298.15 K, machine-learned potential, ±3 kJ/mol)**

substituent: molecule; product; proton affinity (kJ/mol)
- nitro: COC(=O)c1ccc2nc([N+](=O)[O-])[nH]c2c1; COC(=O)c1ccc2[nH+]c([N+](=O)[O-])[nH]c2c1; 881.2
- cyano: COC(=O)c1ccc2nc(C#N)[nH]c2c1; COC(=O)c1ccc2[nH+]c(C#N)[nH]c2c1; 888.4
- fluoro: COC(=O)c1ccc2nc(F)[nH]c2c1; COC(=O)c1ccc2[nH+]c(F)[nH]c2c1; 901.4
- formyl: COC(=O)c1ccc2nc(C=O)[nH]c2c1; COC(=O)c1ccc2[nH+]c(C=O)[nH]c2c1; 906.7
- methylsulfonyl: COC(=O)c1ccc2nc(S(C)(=O)=O)[nH]c2c1; COC(=O)c1ccc2[nH+]c(S(C)(=O)=O)[nH]c2c1; 909.0
- carboxy: COC(=O)c1ccc2nc(C(=O)O)[nH]c2c1; COC(=O)c1ccc2[nH+]c(C(=O)O)[nH]c2c1; 918.6
- hydroxy: COC(=O)c1ccc2nc(O)[nH]c2c1; COC(=O)c1ccc2[nH+]c(O)[nH]c2c1; 919.9
- acetyl: COC(=O)c1ccc2nc(C(C)=O)[nH]c2c1; COC(=O)c1ccc2[nH+]c(C(C)=O)[nH]c2c1; 920.5
- H: COC(=O)c1ccc2nc[nH]c2c1; COC(=O)c1ccc2[nH+]c[nH]c2c1; 941.6
- methoxycarbonyl: COC(=O)c1ccc2nc(C(=O)OC)[nH]c2c1; COC(=O)c1ccc2[nH+]c(C(=O)OC)[nH]c2c1; 941.8
- ethynyl: C#Cc1nc2ccc(C(=O)OC)cc2[nH]1; C#Cc1[nH]c2cc(C(=O)OC)ccc2[nH+]1; 944.0
- acetamido: COC(=O)c1ccc2nc(NC(C)=O)[nH]c2c1; COC(=O)c1ccc2[nH+]c(NC(C)=O)[nH]c2c1; 946.6
- methylthio: COC(=O)c1ccc2nc(SC)[nH]c2c1; COC(=O)c1ccc2[nH+]c(SC)[nH]c2c1; 948.7
- vinyl: C=Cc1nc2ccc(C(=O)OC)cc2[nH]1; C=Cc1[nH]c2cc(C(=O)OC)ccc2[nH+]1; 955.4
- methyl: COC(=O)c1ccc2nc(C)[nH]c2c1; COC(=O)c1ccc2[nH+]c(C)[nH]c2c1; 959.4
- amino: COC(=O)c1ccc2nc(N)[nH]c2c1; COC(=O)c1ccc2[nH+]c(N)[nH]c2c1; 960.2
- ethyl: CCc1nc2ccc(C(=O)OC)cc2[nH]1; CCc1[nH]c2cc(C(=O)OC)ccc2[nH+]1; 966.1
- aminomethyl: COC(=O)c1ccc2nc(CN)[nH]c2c1; COC(=O)c1ccc2[nH+]c(CN)[nH]c2c1; 969.6
- isopropyl: COC(=O)c1ccc2nc(C(C)C)[nH]c2c1; COC(=O)c1ccc2[nH+]c(C(C)C)[nH]c2c1; 969.6
- dimethylamino: COC(=O)c1ccc2nc(N(C)C)[nH]c2c1; COC(=O)c1ccc2[nH+]c(N(C)C)[nH]c2c1; 983.1